**Computed vibrations (gas phase, harmonic)**

CO[C@@H]1C=C[C@H](c2ccc(F)cc2)C=C1, C13H13FO

Harmonic vibrations (cm^-1): 22, 41, 74, 117, 126, 189, 211, 248, 266, 313, 363, 387, 418, 423, 480, 494, 550, 558, 579, 629, 645, 729, 733, 751, 823, 831, 851, 875, 925, 928, 943, 955, 977, 990, 1001, 1013, 1029, 1035, 1110, 1118, 1127, 1176, 1180, 1188, 1210, 1219, 1224, 1259, 1265, 1320, 1339, 1346, 1364, 1365, 1409, 1438, 1450, 1472, 1497, 1522, 1549, 1644, 1657, 1682, 1726, 3003, 3005, 3038, 3064, 3142, 3155, 3156, 3176, 3178, 3178, 3183, 3214, 3215
Zero-point energy: 6.204 eV
Entropy at 298.15 K (vibrations below 60 cm^-1 counted as 60): 473.1 J/(mol K)
Rotational constants (GHz): 1.413, 0.311, 0.282

CO[C@@H]1C=C[C@@H](c2ccc(F)cc2)C=C1, C13H13FO

Harmonic vibrations (cm^-1): 24, 28, 60, 93, 103, 166, 215, 230, 299, 310, 364, 412, 416, 424, 469, 508, 525, 546, 572, 643, 661, 724, 730, 768, 826, 830, 851, 874, 914, 928, 940, 954, 977, 992, 997, 1010, 1029, 1035, 1110, 1121, 1125, 1176, 1178, 1187, 1210, 1218, 1224, 1258, 1264, 1320, 1342, 1346, 1365, 1370, 1411, 1439, 1450, 1473, 1497, 1521, 1549, 1644, 1657, 1684, 1726, 3002, 3013, 3039, 3074, 3143, 3154, 3155, 3176, 3177, 3178, 3182, 3214, 3215
Zero-point energy: 6.201 eV
Entropy at 298.15 K (vibrations below 60 cm^-1 counted as 60): 478.3 J/(mol K)
Rotational constants (GHz): 2.070, 0.260, 0.253